**Vibrations of OCC=C=COC(F)(F)F, C5H5F3O2 (computed, gas phase, harmonic)**

Frequencies (harmonic, cm-1): 41, 60, 86, 117, 150, 251, 290, 317, 372, 409, 452, 551, 603, 625, 681, 746, 777, 841, 873, 895, 1005, 1055, 1133, 1187, 1201, 1226, 1231, 1305, 1339, 1377, 1426, 1462, 1504, 2040, 3003, 3087, 3147, 3241, 3820
Zero-point energy: 62.8 kcal/mol
Entropy at 298.15 K (vibrations below 60 cm^-1 counted as 60): 417.2 J/(mol K)
Rotational constants (GHz): 2.545, 0.805, 0.756